Bond dissociation enthalpies (calculated, gas phase, 298.15 K, ±3 kJ/mol)

**C=C(C=Cc1ccc(C)cc1)CCl**

| bond | radicals formed | bond dissociation enthalpy (kJ/mol) |
| --- | --- | --- |
| C-C | [CH]=CC(=C)CCl + Cc1cc[c]cc1 | 493.6 |
| C-C | C=[C]CCl + [CH]=Cc1ccc(C)cc1 | 476.0 |
| C-H | [CH]=C(C=Cc1ccc(C)cc1)CCl + hydrogen atom, [H] | 472.5 |
| C-H | C=C(C=Cc1c[c]c(C)cc1)CCl + hydrogen atom, [H] | 470.5 |
| C-H | C=C(C=Cc1[c]cc(C)cc1)CCl + hydrogen atom, [H] | 467.9 |
| C-H | C=C(C=[C]c1ccc(C)cc1)CCl + hydrogen atom, [H] | 433.8 |
| C-C | C=C(C=Cc1cc[c]cc1)CCl + methyl radical, [CH3] | 433.3 |
| C-H | C=C([C]=Cc1ccc(C)cc1)CCl + hydrogen atom, [H] | 430.8 |
| C-H | [CH2]c1ccc(C=CC(=C)CCl)cc1 + hydrogen atom, [H] | 366.1 |
| C-H | C=C([CH]Cl)C=Cc1ccc(C)cc1 + hydrogen atom, [H] | 364.7 |
| C-C | C=[C]C=Cc1ccc(C)cc1 + [CH2]Cl | 355.4 |
| C-Cl | [CH2]C(=C)C=Cc1ccc(C)cc1 + chlorine atom, [Cl] | 302.6 |

**C=C(C=Cc1ccc(C)cc1)CF**

| bond | radicals formed | bond dissociation enthalpy (kJ/mol) |
| --- | --- | --- |
| C-C | [CH]=CC(=C)CF + Cc1cc[c]cc1 | 489.7 |
| C-C | C=[C]CF + [CH]=Cc1ccc(C)cc1 | 483.2 |
| C-H | [CH]=C(C=Cc1ccc(C)cc1)CF + hydrogen atom, [H] | 473.2 |
| C-H | C=C(C=Cc1[c]cc(C)cc1)CF + hydrogen atom, [H] | 471.6 |
| C-H | C=C(C=Cc1c[c]c(C)cc1)CF + hydrogen atom, [H] | 470.6 |
| C-H | C=C(C=[C]c1ccc(C)cc1)CF + hydrogen atom, [H] | 433.9 |
| C-C | C=C(C=Cc1cc[c]cc1)CF + methyl radical, [CH3] | 433.6 |
| C-H | C=C([C]=Cc1ccc(C)cc1)CF + hydrogen atom, [H] | 432.4 |
| C-F | [CH2]C(=C)C=Cc1ccc(C)cc1 + fluorine atom, [F] | 419.1 |
| C-C | C=[C]C=Cc1ccc(C)cc1 + [CH2]F | 368.1 |
| C-H | C=C([CH]F)C=Cc1ccc(C)cc1 + hydrogen atom, [H] | 366.6 |
| C-H | [CH2]c1ccc(C=CC(=C)CF)cc1 + hydrogen atom, [H] | 366.4 |

**C=C(C=Cc1ccc(C)cc1)c1ccc(N)cc1**

| bond | radicals formed | bond dissociation enthalpy (kJ/mol) |
| --- | --- | --- |
| C-C | [CH]=CC(=C)c1ccc(N)cc1 + Cc1cc[c]cc1 | 496.5 |
| C-H | C=C(C=Cc1ccc(C)cc1)c1c[c]c(N)cc1 + hydrogen atom, [H] | 473.1 |
| C-H | C=C(C=Cc1ccc(C)cc1)c1[c]cc(N)cc1 + hydrogen atom, [H] | 472.5 |
| C-H | [CH]=C(C=Cc1ccc(C)cc1)c1ccc(N)cc1 + hydrogen atom, [H] | 471.5 |
| C-H | C=C(C=Cc1c[c]c(C)cc1)c1ccc(N)cc1 + hydrogen atom, [H] | 469.6 |
| C-H | C=C(C=Cc1[c]cc(C)cc1)c1ccc(N)cc1 + hydrogen atom, [H] | 467.7 |
| C-C | C=[C]c1ccc(N)cc1 + [CH]=Cc1ccc(C)cc1 | 451.5 |
| C-N | C=C(C=Cc1ccc(C)cc1)c1cc[c]cc1 + amino radical, [NH2] | 436.2 |
| C-H | C=C(C=[C]c1ccc(C)cc1)c1ccc(N)cc1 + hydrogen atom, [H] | 436.0 |
| C-C | C=C(C=Cc1cc[c]cc1)c1ccc(N)cc1 + methyl radical, [CH3] | 433.0 |
| C-C | C=[C]C=Cc1ccc(C)cc1 + Nc1cc[c]cc1 | 427.2 |
| C-H | C=C([C]=Cc1ccc(C)cc1)c1ccc(N)cc1 + hydrogen atom, [H] | 425.5 |
| N-H | C=C(C=Cc1ccc(C)cc1)c1ccc([NH])cc1 + hydrogen atom, [H] | 377.4 |
| C-H | [CH2]c1ccc(C=CC(=C)c2ccc(N)cc2)cc1 + hydrogen atom, [H] | 365.6 |

**C=C(C=Cc1ccc(C)cc1)c1ccccc1**

| bond | radicals formed | bond dissociation enthalpy (kJ/mol) |
| --- | --- | --- |
| C-C | [CH]=CC(=C)c1ccccc1 + Cc1cc[c]cc1 | 494.5 |
| C-H | [CH]=C(C=Cc1ccc(C)cc1)c1ccccc1 + hydrogen atom, [H] | 474.2 |
| C-H | C=C(C=Cc1ccc(C)cc1)c1[c]cccc1 + hydrogen atom, [H] | 473.2 |
| C-H | C=C(C=Cc1[c]cc(C)cc1)c1ccccc1 + hydrogen atom, [H] | 471.9 |
| C-H | C=C(C=Cc1ccc(C)cc1)c1cc[c]cc1 + hydrogen atom, [H] | 471.5 |
| C-H | C=C(C=Cc1ccc(C)cc1)c1c[c]ccc1 + hydrogen atom, [H] | 470.6 |
| C-H | C=C(C=Cc1c[c]c(C)cc1)c1ccccc1 + hydrogen atom, [H] | 470.4 |
| C-C | C=[C]c1ccccc1 + [CH]=Cc1ccc(C)cc1 | 452.1 |
| C-H | C=C(C=[C]c1ccc(C)cc1)c1ccccc1 + hydrogen atom, [H] | 435.5 |
| C-C | C=C(C=Cc1cc[c]cc1)c1ccccc1 + methyl radical, [CH3] | 432.8 |
| C-H | C=C([C]=Cc1ccc(C)cc1)c1ccccc1 + hydrogen atom, [H] | 425.3 |
| C-C | C=[C]C=Cc1ccc(C)cc1 + phenyl radical, [c]1ccccc1 | 421.9 |
| C-H | [CH2]c1ccc(C=CC(=C)c2ccccc2)cc1 + hydrogen atom, [H] | 367.3 |